**Conformers of CS(=O)(=O)c1ccc(C(F)F)s1, calculated (isolated molecules, atoms numbered as in the SMILES, hydrogens last, ±0.4 kJ/mol)**

{"conformer": "1", "shape": "C1-S2-C5-C6 -92°; C7-C8-C9-F10 21°", "energy_above_the_lowest_kj_per_mol": 0.00}
{"conformer": "2", "shape": "C1-S2-C5-C6 91°; C7-C8-C9-F10 108°", "energy_above_the_lowest_kj_per_mol": 2.08}
{"conformer": "3", "shape": "C1-S2-C5-C6 -1°; C7-C8-C9-F10 123°", "energy_above_the_lowest_kj_per_mol": 16.71}